Bond strengths of O=C(Cc1ccccn1)C1CCCC2CCCC21, calculated (gas phase, 298.15 K, ±0.7 kcal/mol):

bond: radicals formed; bond dissociation enthalpy (kcal/mol)
- C-H: O=C(Cc1cc[c]cn1)C1CCCC2CCCC21 + [H]; 113.6
- C-H: O=C(Cc1[c]cccn1)C1CCCC2CCCC21 + [H]; 113.4
- C-H: O=C(Cc1c[c]ccn1)C1CCCC2CCCC21 + [H]; 112.1
- C-H: O=C(Cc1ccc[c]n1)C1CCCC2CCCC21 + [H]; 107.4
- C-H: O=C(Cc1ccccn1)C1[CH]CCC2CCCC21 + [H]; 100.1
- C-H: O=C(Cc1ccccn1)C1CC[CH]C2CCCC21 + [H]; 99.9
- C-H: O=C(Cc1ccccn1)C1C[CH]CC2CCCC21 + [H]; 98.9
- C-H: O=C(Cc1ccccn1)C1CCCC2CC[CH]C21 + [H]; 97.8
- C-H: O=C(Cc1ccccn1)C1CCCC2[CH]CCC21 + [H]; 97.6
- C-H: O=C(Cc1ccccn1)C1CCCC2CCC[C]21 + [H]; 96.7
- C-H: O=C(Cc1ccccn1)C1CCCC2C[CH]CC21 + [H]; 96.5
- C-C: [CH2]C(=O)C1CCCC2CCCC21 + [c]1ccccn1; 94.7
- C-H: O=C(Cc1ccccn1)C1CCC[C]2CCCC21 + [H]; 94.7
- C-H: O=C([CH]c1ccccn1)C1CCCC2CCCC21 + [H]; 88.6
- C-H: O=C(Cc1ccccn1)[C]1CCCC2CCCC12 + [H]; 87.9
- C-C: O=[C]Cc1ccccn1 + [CH]1CCCC2CCCC12; 85.1
- C-C: O=[C]C1CCCC2CCCC12 + [CH2]c1ccccn1; 73.9